# Geometry, calculated (gas phase, Å, at the energy minimum)

33
C15H11N3O3S
O 1.825 -2.906 1.246
C -1.513 -1.581 1.057
O -0.688 2.547 -0.949
C 2.185 -0.324 -2.269
C 0.655 -0.012 -0.510
H -1.860 4.510 -2.205
C 0.056 2.765 -1.876
C 1.162 -1.248 -0.236
S 2.377 -1.778 -1.363
H -0.071 0.499 0.098
H -1.668 -2.657 4.750
C 1.234 0.545 -1.693
H -3.683 -1.826 3.628
H 0.545 -3.373 4.578
H -0.689 5.744 -2.755
H 3.131 1.367 -4.830
O 0.094 3.902 -2.558
N 1.724 2.037 -3.484
H 1.456 -3.277 3.128
H -0.655 5.144 -1.071
C 0.925 -2.131 0.935
C -0.340 -2.038 1.682
C 1.048 1.755 -2.378
H -3.605 -1.165 1.229
C -0.845 4.888 -2.110
N 0.704 -2.924 3.696
C 2.594 1.117 -3.926
C -0.399 -2.466 3.030
H -1.475 -1.310 0.013
C -2.714 -1.506 1.734
C -1.623 -2.354 3.712
N 2.869 -0.062 -3.381
C -2.755 -1.885 3.077
SMILES: COC(=O)c1ncnc2sc(C(=O)c3ccccc3N)cc12

18
C5H6N2O4S
C 0.074 -0.092 -0.618
H -1.645 1.980 -1.779
O 0.098 -1.730 3.551
S 0.235 0.635 -2.212
O 1.694 -0.159 3.313
H -1.211 -2.065 1.334
H -2.077 0.405 -2.531
N -0.645 -1.361 0.888
O 0.522 -0.391 -3.165
C 0.856 0.195 0.511
C -1.386 1.244 -2.534
C 0.683 -0.920 2.876
C 0.357 -0.661 1.471
O 1.126 1.743 -2.042
N -0.838 -1.038 -0.384
H -1.337 1.702 -3.519
H 1.840 -0.397 4.238
H 1.652 0.910 0.599
SMILES: CS(=O)(=O)c1cc(C(=O)O)[nH]n1

28
C7H13FN5OP
C 1.550 0.358 -1.701
N -0.670 2.827 1.024
F -2.589 0.199 0.145
C 0.832 0.899 -2.938
H 0.042 1.585 -2.624
H -0.490 -0.788 -3.303
C -2.187 -1.331 3.510
H 1.543 1.498 -3.508
H 2.293 -0.390 -1.997
C -1.688 1.102 0.401
C 1.603 -0.720 0.862
H 2.071 1.157 -1.174
H -0.220 0.235 -4.709
N 0.229 2.073 0.498
H 1.547 -1.418 2.996
H -2.489 -1.668 4.496
O -0.773 -1.487 3.471
H 2.306 -1.496 0.546
N -1.905 2.242 0.980
C 0.255 -0.193 -3.829
H 1.041 -0.869 -4.168
H 2.181 0.195 1.014
H -2.461 -0.286 3.372
C 0.944 -1.125 2.139
N -0.400 0.939 0.068
N -0.327 -1.096 2.218
H -2.659 -1.942 2.742
P 0.421 -0.497 -0.532
SMILES: CCC[P@@](C/C=N/OC)n1nnnc1F

18
C4H7F3O3S
F -1.135 2.060 -2.111
C 1.991 -1.017 1.588
H -1.149 -0.453 -1.555
F -3.082 1.346 -1.543
O -0.484 -1.837 1.441
C -1.252 0.182 -0.675
H -0.011 0.960 0.918
C -1.826 1.505 -1.114
H 2.383 -1.997 1.849
H -1.970 -0.281 -0.001
H 1.695 -0.474 2.482
O 0.965 -2.033 -0.577
S 0.561 -1.322 0.605
H 1.253 0.258 -1.493
O 1.120 0.848 -0.742
H 2.710 -0.459 0.997
F -1.857 2.387 -0.107
C 0.085 0.327 0.037
SMILES: CS(=O)(=O)[C@@H](O)CC(F)(F)F

24
C11H9NO3
C -1.448 -0.868 -0.202
O 0.824 1.746 0.878
C -4.272 -1.849 2.003
O 4.406 1.167 -2.634
N -5.234 -2.371 2.379
H 1.673 2.082 0.495
H 4.388 1.868 -1.969
C -3.078 -1.207 1.532
H -2.775 -0.098 3.345
C 1.251 0.232 -0.873
C -2.604 -1.483 0.248
C 0.487 0.679 0.165
H 2.627 0.366 -3.284
C -0.755 0.026 0.618
H -0.716 1.010 2.521
C -2.399 -0.308 2.355
H 3.548 -0.645 -2.172
H -1.099 -1.072 -1.204
H 0.973 -0.658 -1.412
C 3.271 0.389 -2.399
H -3.144 -2.168 -0.387
C -1.246 0.309 1.894
O 2.867 1.932 -0.653
C 2.458 0.921 -1.242
SMILES: N#Cc1ccc(/C(O)=C/C(=O)CO)cc1

31
C9H17FO3S
H -0.459 -3.114 -0.504
C 1.917 -1.113 -2.009
C 0.650 -0.560 0.021
C -1.649 1.257 1.073
C -0.322 -0.661 1.138
H 1.302 -3.284 -0.523
C -0.563 -0.841 -2.110
C -0.608 3.474 2.391
O -0.755 0.460 1.810
S -0.944 2.877 0.767
H -2.574 1.405 1.629
C 0.445 -2.870 -1.056
H 0.990 0.458 -0.126
H -1.516 -1.058 -1.626
H 1.160 -2.217 1.450
H 1.683 -0.556 2.029
H 0.063 2.777 2.885
C 1.046 -1.145 1.388
H -1.870 0.852 0.085
H -0.130 4.442 2.259
H 2.043 -0.052 -2.229
H -0.481 0.238 -2.253
H 0.394 -3.364 -2.027
O 0.308 2.713 0.086
C 0.602 -1.366 -1.269
F -1.331 -1.582 1.059
O -1.991 3.661 0.180
H -0.568 -1.312 -3.094
H 2.767 -1.440 -1.408
H -1.544 3.581 2.931
H 1.935 -1.662 -2.951
SMILES: CC(C)(C)[C@@H]1C[C@@]1(F)OCS(C)(=O)=O